Calculated electron affinities of radicals (isolated molecules, 298.15 K, ±0.5 kcal/mol)

{"radical": "CCC1[CH]C(=O)OC1", "anion": "CCC1[CH-]C(=O)OC1", "electron_affinity_kcal_per_mol": 42.0}